## Bond lengths and angles, computed (gas phase, atoms numbered as in the SMILES, hydrogens last)

### C=C(CO/C=C\CO)OC(F)(F)F

bond     length (Å)
C1=C2    1.325
C2-C3    1.501
C3-O4    1.407
O4-C5    1.366
C5=C6    1.332
C6-C7    1.494
C7-O8    1.425
C2-O9    1.390
O9-C10   1.350
C10-F11  1.330
C10-F12  1.319
C10-F13  1.331
C1-H14   1.077
C1-H15   1.076
C3-H16   1.089
C3-H17   1.094
C5-H18   1.084
C6-H19   1.081
C7-H20   1.091
C7-H21   1.089
O8-H22   0.959

angle        value (degrees)
C1-C2-C3     125.9
C1-C2-O9     127.1
C3-C2-O9     107.0
C2-C3-O4     112.6
C3-O4-C5     114.6
O4-C5-C6     122.2
C5-C6-C7     124.8
C6-C7-O8     111.7
C2-O9-C10    120.2
O9-C10-F11   112.6
O9-C10-F12   107.2
O9-C10-F13   112.4
F11-C10-F12  108.4
F11-C10-F13  107.6

### C=C(CO/C=C/CO)[N+](=O)[O-]

bond    length (Å)
C1=C2   1.325
C2-C3   1.495
C3-O4   1.411
O4-C5   1.357
C5=C6   1.335
C6-C7   1.494
C7-O8   1.422
C2-N9   1.468
N9=O10  1.227
N9-O11  1.218
C1-H12  1.078
C1-H13  1.078
C3-H14  1.092
C3-H15  1.092
C5-H16  1.081
C6-H17  1.081
C7-H18  1.094
C7-H19  1.088
O8-H20  0.959

angle       value (degrees)
C1-C2-C3    127.5
C1-C2-N9    119.0
C3-C2-N9    113.5
C2-C3-O4    107.2
C3-O4-C5    115.4
O4-C5-C6    127.9
C5-C6-C7    120.5
C6-C7-O8    112.3
C2-N9-O10   115.8
C2-N9-O11   119.1
O10-N9-O11  125.0

### C=C(CO/C=C\CO)[N+](=O)[O-]

bond    length (Å)
C1=C2   1.327
C2-C3   1.503
C3-O4   1.415
O4-C5   1.373
C5=C6   1.330
C6-C7   1.502
C7-O8   1.417
C2-N9   1.469
N9=O10  1.218
N9-O11  1.228
C1-H12  1.079
C1-H13  1.080
C3-H14  1.092
C3-H15  1.087
C5-H16  1.084
C6-H17  1.081
C7-H18  1.088
C7-H19  1.095
O8-H20  0.961

angle       value (degrees)
C1-C2-C3    127.4
C1-C2-N9    119.0
C3-C2-N9    113.6
C2-C3-O4    110.8
C3-O4-C5    114.3
O4-C5-C6    122.2
C5-C6-C7    125.7
C6-C7-O8    114.1
C2-N9-O10   119.4
C2-N9-O11   115.6
O10-N9-O11  125.0

### C=C(CO/C=C/CO)c1ccccc1

bond     length (Å)
C1=C2    1.335
C2-C3    1.501
C3-O4    1.413
O4-C5    1.351
C5=C6    1.337
C6-C7    1.493
C7-O8    1.424
C2-C9    1.481
C9:C10   1.398
C10:C11  1.390
C11:C12  1.390
C12:C13  1.391
C13:C14  1.389
C14:C9   1.398
C1-H15   1.079
C1-H16   1.080
C3-H17   1.095
C3-H18   1.094
C5-H19   1.082
C6-H20   1.081
C7-H21   1.089
C7-H22   1.094
O8-H23   0.959
C10-H24  1.081
C11-H25  1.081
C12-H26  1.081
C13-H27  1.081
C14-H28  1.081

angle        value (degrees)
C1-C2-C3     122.3
C1-C2-C9     122.1
C3-C2-C9     115.6
C2-C3-O4     110.1
C3-O4-C5     115.8
O4-C5-C6     128.3
C5-C6-C7     120.4
C6-C7-O8     112.4
C2-C9-C10    121.5
C2-C9-C14    120.1
C10-C9-C14   118.4
C9-C10-C11   120.8
C10-C11-C12  120.3
C11-C12-C13  119.5

### C=C(CO/C=C/COC)C(C)=O

bond     length (Å)
C1=C2    1.336
C2-C3    1.498
C3-O4    1.414
O4-C5    1.354
C5=C6    1.335
C6-C7    1.488
C7-O8    1.416
O8-C9    1.408
C2-C10   1.488
C10-C11  1.507
C10=O12  1.217
C1-H13   1.079
C1-H14   1.080
C3-H15   1.093
C3-H16   1.093
C5-H17   1.082
C6-H18   1.080
C7-H19   1.098
C7-H20   1.097
C9-H21   1.095
C9-H22   1.095
C9-H23   1.086
C11-H24  1.089
C11-H25  1.085
C11-H26  1.089

angle        value (degrees)
C1-C2-C3     123.4
C1-C2-C10    122.4
C3-C2-C10    114.2
C2-C3-O4     109.2
C3-O4-C5     115.7
O4-C5-C6     128.0
C5-C6-C7     120.5
C6-C7-O8     109.2
C7-O8-C9     111.2
C2-C10-C11   119.6
C2-C10-O12   119.3
C11-C10-O12  121.2

### C=C(CO/C=C\COC)C1CC1

bond     length (Å)
C1=C2    1.335
C2-C3    1.503
C3-O4    1.427
O4-C5    1.362
C5=C6    1.332
C6-C7    1.488
C7-O8    1.418
O8-C9    1.407
C2-C10   1.484
C10-C11  1.500
C11-C12  1.502
C12-C10  1.511
C1-H13   1.082
C1-H14   1.080
C3-H15   1.089
C3-H16   1.094
C5-H17   1.085
C6-H18   1.081
C7-H19   1.098
C7-H20   1.094
C9-H21   1.095
C9-H22   1.086
C9-H23   1.095
C10-H24  1.083
C11-H25  1.079
C11-H26  1.079
C12-H27  1.079
C12-H28  1.080

angle        value (degrees)
C1-C2-C3     120.2
C1-C2-C10    124.3
C3-C2-C10    115.5
C2-C3-O4     112.2
C3-O4-C5     113.4
O4-C5-C6     122.4
C5-C6-C7     123.9
C6-C7-O8     108.3
C7-O8-C9     111.0
C2-C10-C11   122.1
C2-C10-C12   119.8
C11-C10-C12  59.8
C10-C11-C12  60.4
C11-C12-C10  59.7